Computed electron affinities of radicals (gas phase, 298.15 K, ±2 kJ/mol)

radical: anion, electron affinity (kJ/mol)
CC(C)c1cc(C#N)nc([NH])n1: CC(C)c1cc(C#N)nc([NH-])n1, 294